# Geometry and vibrations of CSC(=O)c1n[nH]cc1NS(=O)(=O)c1cocn1, C8H8N4O4S2 (computed, gas phase, Å, at the energy minimum)

26
C8H8N4O4S2
O -1.6666 -1.2499 1.1347
N -0.8281 2.8210 -0.4025
O 2.8394 1.4932 1.4145
N 0.6843 0.2895 1.5800
H -4.1998 -2.1111 1.2085
O 2.7278 -0.8360 2.2976
N -1.7978 1.9160 -0.4745
S 2.3006 0.1730 1.3975
C 3.1799 0.2369 -1.2386
H -0.9507 3.7000 -0.8706
H 1.1036 3.0538 0.4968
C 2.5176 -0.3882 -0.2412
C -1.3367 0.8856 0.2363
S -3.6265 -0.4514 -0.4295
C 0.2440 2.4310 0.3358
N 1.9773 -1.5784 -0.7068
C -2.0952 -0.3548 0.4264
C -0.0571 1.1593 0.7705
C 2.3454 -1.6092 -1.9399
O 3.0834 -0.5465 -2.3453
H -3.3664 -2.8250 -0.1865
H -5.0638 -2.3037 -0.3375
C -4.1044 -2.0938 0.1275
H 0.2210 -0.6022 1.7356
H 3.7294 1.1550 -1.3121
H 2.1394 -2.3642 -2.6767

Vibrational wavenumbers, cm⁻¹: 14, 30, 46, 60, 84, 96, 129, 135, 157, 164, 189, 217, 257, 293, 320, 351, 389, 419, 437, 481, 558, 560, 599, 621, 627, 632, 672, 690, 697, 741, 748, 804, 814, 819, 869, 921, 925, 931, 969, 975, 982, 1003, 1083, 1086, 1139, 1177, 1185, 1229, 1248, 1263, 1336, 1341, 1357, 1386, 1414, 1447, 1468, 1479, 1486, 1546, 1554, 1588, 1616, 1689, 3065, 3166, 3168, 3290, 3294, 3314, 3486, 3676
Zero-point energy: 467 kJ/mol
Entropy at 298.15 K (vibrations below 60 cm^-1 counted as 60): 553.3 J/(mol K)
Rotational constants (GHz): 0.542, 0.235, 0.221